## Bonds broken and formed (computed, gas phase, 298.15 K, bond dissociation enthalpies in kcal/mol, ±0.4 kcal/mol)

ClC1CCO1 + CCl (chloromethane) -> C (methane) + ClC1(Cl)CCO1: ΔH -5.1 kcal/mol
  broken: H-C in ClC1CCO1 95.4, C-Cl in CCl (chloromethane) 83.6
  formed: H-C in C (methane) 104.7, C-Cl in ClC1(Cl)CCO1 79.4